Calculated forces (±0.009 eV/Å), one bond to hydrogen stretched or pressed. Atoms in the order of the SMILES, hydrogens last

| molecule | bond | relaxed length (Å) | length (Å) | force on H, away from its neighbour (eV/Å) | energy above the relaxed shape (eV) |
| --- | --- | --- | --- | --- | --- |
| COCC=C=CCl | C1–H9 | 1.085 | 1.302 | -4.050 | 0.539 |
| C#CCC(=N)Br | C3–H8 | 1.088 | 0.957 | 6.463 | 0.373 |
| CC#CCC[C@H](Br)COC | C1–H11 | 1.087 | 1.196 | -2.633 | 0.158 |
| CCCSSCCC#N | C2–H13 | 1.091 | 1.308 | -3.884 | 0.516 |
| NCC(=O)C[C@H](O)c1ccc(C(F)(F)F)cc1 | C10–H27 | 1.080 | 1.188 | -2.807 | 0.167 |
| CN(C)c1ncccc1CN | C3–H16 | 1.098 | 1.317 | -3.639 | 0.496 |